Conformers (computed, isolated molecules, atoms numbered as in the SMILES, hydrogens last, machine-learned potential, ±0.4 kJ/mol)

CN(CNN)c1c[nH]cc1Cc1nnno1

conformer: shape, energy above the lowest (kJ/mol)
- 1: C1-N2-C3-N4 99°; N2-C3-N4-N5 -58°; C3-N4-N5-H23 -157°; C1-N2-C6-C7 15°; C9-C10-C11-C12 -121°; hydrogen bond N4-H···N13 2.27 Å, 0.00
- 2: C1-N2-C3-N4 65°; N2-C3-N4-N5 92°; C3-N4-N5-H23 -81°; C1-N2-C6-C7 -19°; C9-C10-C11-C12 -73°, 3.18
- 3: C1-N2-C3-N4 62°; N2-C3-N4-N5 88°; C3-N4-N5-H23 34°; C1-N2-C6-C7 -18°; C9-C10-C11-C12 136°, 4.11
- 4: C1-N2-C3-N4 166°; N2-C3-N4-N5 -64°; C3-N4-N5-H23 -160°; C1-N2-C6-C7 95°; C9-C10-C11-C12 71°, 5.76
- 5: C1-N2-C3-N4 170°; N2-C3-N4-N5 -70°; C3-N4-N5-H23 -30°; C1-N2-C6-C7 112°; C9-C10-C11-C12 138°, 6.31

COC(=O)[C@@H](O)N1CN[C@@H]2CC[C@@]2(CCO)[C@]1(Cl)[N+](=O)[O-]

- 1: C1-O2-C3-O4 -1°; O2-C3-C5-O6 173°; C3-C5-O6-H26 2°; C3-C5-N7-C8 -36°; C12-C13-C14-C15 -165°; C5 on N7 equatorial; C11 on C10 equatorial; C12 on C13 equatorial; C14 on C13 axial; Cl18 on C17 axial; N19 on C17 equatorial; hydrogen bond O6-H···O4 2.00 Å; hydrogen bond N9-H···O16 1.94 Å, 0.00
- 2: C1-O2-C3-O4 -6°; O2-C3-C5-O6 136°; C3-C5-O6-H26 45°; C3-C5-N7-C8 174°; C12-C13-C14-C15 51°; C5 on N7 equatorial; C11 on C10 equatorial; C12 on C13 equatorial; C14 on C13 axial; Cl18 on C17 axial; N19 on C17 equatorial, 10.93
- 3: C1-O2-C3-O4 2°; O2-C3-C5-O6 -30°; C3-C5-O6-H26 43°; C3-C5-N7-C8 79°; C12-C13-C14-C15 -52°; C5 on N7 equatorial; C11 on C10 equatorial; C12 on C13 equatorial; C14 on C13 axial; Cl18 on C17 axial; N19 on C17 equatorial; hydrogen bond O6-H···O21 2.14 Å; hydrogen bond O16-H···N9 1.95 Å, 18.36
- 4: C1-O2-C3-O4 -3°; O2-C3-C5-O6 176°; C3-C5-O6-H26 14°; C3-C5-N7-C8 97°; C12-C13-C14-C15 51°; C5 on N7 equatorial; C11 on C10 equatorial; C12 on C13 equatorial; C14 on C13 axial; Cl18 on C17 axial; N19 on C17 equatorial; hydrogen bond O6-H···O4 2.03 Å, 19.02
- 5: C1-O2-C3-O4 2°; O2-C3-C5-O6 -24°; C3-C5-O6-H26 40°; C3-C5-N7-C8 83°; C12-C13-C14-C15 -53°; C5 on N7 equatorial; C11 on C10 equatorial; C12 on C13 equatorial; C14 on C13 axial; Cl18 on C17 axial; N19 on C17 equatorial; hydrogen bond O6-H···O21 2.18 Å, 22.71

COC(=O)[C@@H](O)N1CN[C@@H]2CC[C@]2(CCO)[C@@]1(Cl)[N+](=O)[O-]

- 1: C1-O2-C3-O4 4°; O2-C3-C5-O6 10°; C3-C5-O6-H26 22°; C3-C5-N7-C8 90°; C12-C13-C14-C15 154°, 0.00
- 2: C1-O2-C3-O4 -1°; O2-C3-C5-O6 50°; C3-C5-O6-H26 -45°; C3-C5-N7-C8 -61°; C12-C13-C14-C15 -72°, 1.49
- 3: C1-O2-C3-O4 -3°; O2-C3-C5-O6 -178°; C3-C5-O6-H26 3°; C3-C5-N7-C8 138°; C12-C13-C14-C15 -76°; hydrogen bond O6-H···O4 2.04 Å, 9.46
- 4: C1-O2-C3-O4 1°; O2-C3-C5-O6 79°; C3-C5-O6-H26 -175°; C3-C5-N7-C8 -74°; C12-C13-C14-C15 166°, 10.34
- 5: C1-O2-C3-O4 -4°; O2-C3-C5-O6 -178°; C3-C5-O6-H26 3°; C3-C5-N7-C8 136°; C12-C13-C14-C15 -69°; hydrogen bond O6-H···O4 2.04 Å, 13.38